# Enthalpies of homolysis (computed, isolated molecules, 298.15 K, some bonds left out, ±0.5 kcal/mol)

## COC(=O)CNC1CS1

bond: radicals formed, enthalpy of homolysis (kcal/mol)
C-O: C[O] + O=[C]CNC1CS1, 101.4
C-H: [CH2]OC(=O)CNC1CS1 + [H], 99.8
C-H: COC(=O)CN[C]1CS1 + [H], 97.7
C-O: [CH3] + [O]C(=O)CNC1CS1, 89.8
C-N: COC(=O)C[NH] + [CH]1CS1, 88.7
C-C: CO[C]=O + [CH2]NC1CS1, 87.5
C-H: COC(=O)[CH]NC1CS1 + [H], 82.5

## O=C(CO)NCCO

N-H: O=C(CO)[N]CCO + [H], 108.1
O-H: [O]CCNC(=O)CO + [H], 105.9
C-N: O=[C]CO + [NH]CCO, 98.9
C-N: [NH]C(=O)CO + [CH2]CO, 98.8
C-O: [CH2]CNC(=O)CO + [OH], 96.3
C-H: O=C(CO)N[CH]CO + [H], 94.2
C-H: O=C(CO)NC[CH]O + [H], 92.9
C-O: [CH2]C(=O)NCCO + [OH], 91.6
C-C: O=[C]NCCO + [CH2]O, 86.5
C-H: O=C([CH]O)NCCO + [H], 85.2
C-C: [CH2]NC(=O)CO + [CH2]O, 82.3

## NC(=O)C1CCC(S)C1

N-H: [NH]C(=O)C1CCC(S)C1 + [H], 112.8
C-N: [NH2] + O=[C]C1CCC(S)C1, 99.5
C-H: NC(=O)C1[CH]CC(S)C1 + [H], 97.5
C-H: NC(=O)C1C[CH]C(S)C1 + [H], 96.4
C-H: NC(=O)C1[CH]C(S)CC1 + [H], 95.5
C-H: NC(=O)C1CC[C](S)C1 + [H], 92.3
C-H: NC(=O)[C]1CCC(S)C1 + [H], 90.6
S-H: NC(=O)C1CCC([S])C1 + [H], 87.8
C-C: N[C]=O + SC1C[CH]CC1, 84.8
C-S: NC(=O)C1C[CH]CC1 + [SH], 73.3

## NC(B(O)O)C(=O)O

B-O: NC([B]O)C(=O)O + [OH], 156.4
O-H: NC(B([O])O)C(=O)O + [H], 121.2
O-H: NC(B(O)O)C([O])=O + [H], 113.5
C-O: NC([C]=O)B(O)O + [OH], 112.5
N-H: [NH]C(B(O)O)C(=O)O + [H], 99.8
C-B: N[CH]C(=O)O + O[B]O, 88.5
C-N: [NH2] + O=C(O)[CH]B(O)O, 82.2
C-C: N[CH]B(O)O + O=[C]O, 80.5
C-H: N[C](B(O)O)C(=O)O + [H], 73.3

## N#CCC(=O)C=[N+]=[N-]

C-C: [C]#N + [CH2]C(=O)C=[N+]=[N-], 114.0
C-H: N#CCC(=O)[C]=[N+]=[N-] + [H], 108.0
C-C: N#CC[C]=O + [CH]=[N+]=[N-], 92.3
C-H: N#C[CH]C(=O)C=[N+]=[N-] + [H], 90.2
C-C: [CH2]C#N + [N-]=[N+]=C[C]=O, 75.4

## Nc1ccnc(Cl)c1

C-H: Nc1[c]c(Cl)ncc1 + [H], 115.1
C-H: Nc1[c]cnc(Cl)c1 + [H], 114.8
C-H: Nc1c[c]nc(Cl)c1 + [H], 108.3
C-N: [NH2] + Clc1c[c]ccn1, 107.0
N-H: [NH]c1ccnc(Cl)c1 + [H], 97.1
C-Cl: Nc1c[c]ncc1 + [Cl], 93.2

## COC1CCC(Cl)C1

C-H: COC1[CH]C(Cl)CC1 + [H], 98.4
C-H: COC1[CH]CC(Cl)C1 + [H], 98.1
C-H: COC1C[CH]C(Cl)C1 + [H], 97.5
C-H: [CH2]OC1CCC(Cl)C1 + [H], 95.7
C-H: COC1CC[C](Cl)C1 + [H], 95.3
C-H: CO[C]1CCC(Cl)C1 + [H], 94.4
C-O: C[O] + ClC1C[CH]CC1, 84.3
C-Cl: COC1C[CH]CC1 + [Cl], 83.6
C-O: [CH3] + [O]C1CCC(Cl)C1, 83.6

## C=CCNC=CN(C)C

C-H: [CH]=CCNC=CN(C)C + [H], 111.1
C-H: C=[C]CNC=CN(C)C + [H], 109.0
C-H: C=CCN[C]=CN(C)C + [H], 104.9
C-H: C=CCNC=[C]N(C)C + [H], 104.6
C-N: C=CC[NH] + [CH]=CN(C)C, 96.9
C-N: [CH]=CNCC=C + C[N]C, 92.5
C-H: [CH2]N(C)C=CNCC=C + [H], 92.0
C-C: [CH]=C + [CH2]NC=CN(C)C, 91.2
C-H: C=C[CH]NC=CN(C)C + [H], 77.7
N-H: C=CC[N]C=CN(C)C + [H], 77.0
C-N: C=CCNC=C[N]C + [CH3], 56.8
C-N: [CH2]C=C + CN(C)C=C[NH], 47.9